Proton affinities (calculated, gas phase, 298.15 K, machine-learned potential, ±0.02 eV):

CN(CCc1ccccc1)C(=O)CS(C)(=O)=O

| ion formed | atom | proton affinity (eV) |
| --- | --- | --- |
| CN(CCc1ccccc1)C(=[OH+])CS(C)(=O)=O | O | 9.433 |

COCCOC(=O)C=CCO

| ion formed | atom | proton affinity (eV) |
| --- | --- | --- |
| COCCOC(=[OH+])C=CCO | O | 9.468 |

CSCCCCN=[N+]=[N-]

| ion formed | atom | proton affinity (eV) |
| --- | --- | --- |
| C[SH+]CCCCN=[N+]=[N-] | S | 8.910 |

C#CC=Cc1nncs1

| ion formed | atom | proton affinity (eV) |
| --- | --- | --- |
| C#CC=Cc1[nH+]ncs1 | N | 9.445 |
| C#CC=Cc1n[nH+]cs1 | N | 9.357 |

NC(=O)CC(O)=CC1CO1

| ion formed | atom | proton affinity (eV) |
| --- | --- | --- |
| NC(=[OH+])CC(O)=CC1CO1 | O | 9.213 |

c1ccc(COCOCC2CCC2)cc1

| ion formed | atom | proton affinity (eV) |
| --- | --- | --- |
| c1ccc(COC[OH+]CC2CCC2)cc1 | O | 9.005 |
| c1ccc(C[OH+]COCC2CCC2)cc1 | O | 8.689 |